Computed enthalpies of isomers (isolated molecules, 298.15 K):

C10H20 (±0.009 eV):

| isomer | ΔH relative to the lowest isomer listed (eV) |
| --- | --- |
| CC(C)[C@H]1C[C@@H]1C(C)(C)C | 0.000 |
| CC(C)[C@H]1C[C@H]1C(C)(C)C | 0.202 |

C6H12N4 (±0.02 eV):

| isomer | ΔH relative to the lowest isomer listed (eV) |
| --- | --- |
| Cc1nc(N)c(N(C)C)[nH]1 | 0.000 |
| N#CNN[C@H]1CCCCN1 | 1.255 |

C9H14N6O3 (±0.012 eV):

| isomer | ΔH relative to the lowest isomer listed (eV) |
| --- | --- |
| CN(C/C=N/O)c1cnncc1NC(=O)CNO | 0.000 |
| CN(C/C=N\O)c1cnncc1NC(=O)CNO | 0.128 |

C8H11BClN (±0.02 eV):

| isomer | ΔH relative to the lowest isomer listed (eV) |
| --- | --- |
| Nc1ccc(BCCCl)cc1 | 0.000 |
| Nc1ccc(CBCCl)cc1 | 0.199 |

C12H19N5O4 (±0.04 eV):

| isomer | ΔH relative to the lowest isomer listed (eV) |
| --- | --- |
| N#C[C@H]1CCO[C@@H]1N(C(=O)OCCN)C(=O)[C@H]1CNCN1 | 0.000 |
| C[C@H](c1[nH]ncc1OCCO)[C@H](C#N)NC(=O)NCCO | 0.263 |
| O=C(OCC[C@H]1CC[C@@H]2CCNC[C@H]2O1)Oc1nnn[nH]1 | 0.723 |
| COC(=O)[C@H]1CNCC[C@@H](NC(=O)CCc2nnno2)C1 | 0.893 |
| C#C[C@]1([C@H](O)CO)N[C@H](C(N)=O)CN1/C=C/[C@@H](N)C(N)=O | 1.117 |

C7H11NO2 (±0.009 eV):

| isomer | ΔH relative to the lowest isomer listed (eV) |
| --- | --- |
| C#CC/N=C(\COC)OC | 0.000 |
| C#CC/N=C(/COC)OC | 0.122 |